Calculated enthalpies of homolysis (gas phase, 298.15 K, some bonds left out, from a machine-learned potential, ±1.9 kJ/mol)

NC(=O)n1ncnn1

bond  radicals formed                        enthalpy of homolysis (kJ/mol)
C-N   N[C]=O + C1=N[N]N=N1                   413
C-N   amino radical ([NH2]) + O=[C]n1ncnn1   447
C-H   NC(=O)n1n[c]nn1 + hydrogen atom ([H])  510

C#CCOC(=O)CC=C

bond  radicals formed                           enthalpy of homolysis (kJ/mol)
C-O   C#C[CH2] + C=CCC([O])=O                   313
C-C   C#CCO[C]=O + allyl radical ([CH2]C=C)     330
C-H   C#CCOC(=O)[CH]C=C + hydrogen atom ([H])   341
C-H   C#C[CH]OC(=O)CC=C + hydrogen atom ([H])   366
C-C   C#CCOC([CH2])=O + vinyl radical ([CH]=C)  403
C-O   C#CC[O] + C=CC[C]=O                       418
C-H   C#CCOC(=O)C[C]=C + hydrogen atom ([H])    457
C-H   [CH]=CCC(=O)OCC#C + hydrogen atom ([H])   466
C-C   [C]#C + [CH2]OC(=O)CC=C                   507
C-H   [C]#CCOC(=O)CC=C + hydrogen atom ([H])    559

N#CCOCCCl

bond  radicals formed                     enthalpy of homolysis (kJ/mol)
C-O   [CH2]C#N + [O]CCCl                  312
C-Cl  [CH2]COCC#N + chlorine atom ([Cl])  352
C-C   [CH2]OCC#N + [CH2]Cl                361
C-O   N#CC[O] + [CH2]CCl                  364
C-H   N#C[CH]OCCCl + hydrogen atom ([H])  365
C-H   N#CCO[CH]CCl + hydrogen atom ([H])  397
C-H   N#CCOC[CH]Cl + hydrogen atom ([H])  408
C-C   [C]#N + [CH2]OCCCl                  475

Nc1ccc(Br)cn1

bond  radicals formed                         enthalpy of homolysis (kJ/mol)
C-Br  Nc1cc[c]cn1 + bromine atom ([Br])       347
N-H   [NH]c1ccc(Br)cn1 + hydrogen atom ([H])  396
C-N   amino radical ([NH2]) + Brc1cc[c]nc1    442
C-H   Nc1ccc(Br)[c]n1 + hydrogen atom ([H])   455
C-H   Nc1[c]cc(Br)cn1 + hydrogen atom ([H])   472
C-H   Nc1c[c]c(Br)cn1 + hydrogen atom ([H])   475

C=C=CCC1CC1

bond  radicals formed                       enthalpy of homolysis (kJ/mol)
C-C   [CH]=C=C + [CH2]C1CC1                 321
C-H   C=C=C[CH]C1CC1 + hydrogen atom ([H])  355
C-C   [CH2]C=C=C + [CH]1CC1                 359
C-H   C=C=[C]CC1CC1 + hydrogen atom ([H])   369
C-H   [CH]=C=CCC1CC1 + hydrogen atom ([H])  376
C-H   C=C=CC[C]1CC1 + hydrogen atom ([H])   446
C-H   C=C=CCC1[CH]C1 + hydrogen atom ([H])  455

CC(O)=Cc1ccco1

bond  radicals formed                           enthalpy of homolysis (kJ/mol)
C-H   [CH2]C(O)=Cc1ccco1 + hydrogen atom ([H])  357
C-C   methyl radical ([CH3]) + O[C]=Cc1ccco1    445
C-H   CC(O)=[C]c1ccco1 + hydrogen atom ([H])    450
C-O   C[C]=Cc1ccco1 + hydroxyl radical ([OH])   475
C-H   CC(O)=Cc1c[c]co1 + hydrogen atom ([H])    502
C-H   CC(O)=Cc1cc[c]o1 + hydrogen atom ([H])    504
C-H   CC(O)=Cc1[c]cco1 + hydrogen atom ([H])    504
C-C   [CH]=C(C)O + [c]1ccco1                    549